Heats of reaction, calculated (isolated molecules, 298.15 K, ±2 to 5 kJ/mol):

reaction                                                                                                             heat of reaction (kJ/mol)  Gibbs energy of reaction (kJ/mol)
O=C(OC1Cc2ncnc(Br)c2CO1)c1ccc2c(c1)NCC2 + O[N+](=O)[O-] ⇌ O=C(OC1Cc2ncnc(Br)c2CO1)c1cc2c(cc1[N+](=O)[O-])CCN2 + O    -111                       -103
O=C(OC1Cc2ncnc(Br)c2CO1)c1ccc2c(c1)NCC2 + Cl ⇌ O=C(OC1Cc2ncnc(Cl)c2CO1)c1ccc2c(c1)NCC2 + Br                          3                          2
O=C(OC1Cc2ncnc(Br)c2CO1)c1ccc2c(c1)NCC2 + ClCl ⇌ O=C(OC1Cc2ncnc(Br)c2CO1)c1cc2c(cc1Cl)CCN2 + Cl                      -104                       -100
O=C(OC1Cc2ncnc(Br)c2CO1)c1ccc2c(c1)NCC2 + O[N+](=O)[O-] ⇌ O=C(OC1Cc2nc([N+](=O)[O-])nc(Br)c2CO1)c1ccc2c(c1)NCC2 + O  -98                        -92
O=C(OC1Cc2ncnc(Br)c2CO1)c1ccc2c(c1)NCC2 + ClCl ⇌ O=C(OC1OCc2c(Br)ncnc2C1Cl)c1ccc2c(c1)NCC2 + Cl                      -107                       -104
O=C(OC1Cc2ncnc(Br)c2CO1)c1ccc2c(c1)NCC2 + ClCl ⇌ O=C(OC1Cc2nc(Cl)nc(Br)c2CO1)c1ccc2c(c1)NCC2 + Cl                    -121                       -117
O=C(OC1Cc2ncnc(Br)c2CO1)c1ccc2c(c1)NCC2 + O ⇌ O=C(O)c1ccc2c(c1)NCC2 + OC1Cc2ncnc(Br)c2CO1                            6                          -7
O=C(OC1Cc2ncnc(Br)c2CO1)c1ccc2c(c1)NCC2 + C ⇌ Cc1ccc2c(c1)NCC2 + O=COC1Cc2ncnc(Br)c2CO1                              52                         34
O=S(=O)(Nc1cc2cnncc2nn1)c1ccnnn1 + O[N+](=O)[O-] ⇌ O=[N+]([O-])c1cnnnc1S(=O)(=O)Nc1cc2cnncc2nn1 + O                  -67                        -58
O=S(=O)(Nc1cc2cnncc2nn1)c1ccnnn1 + ClCl ⇌ O=S(=O)(Nc1cc2c(Cl)nncc2nn1)c1ccnnn1 + Cl                                  -122                       -118
O=S(=O)(Nc1cc2cnncc2nn1)c1ccnnn1 + ClCl ⇌ O=S(=O)(Nc1cc2cnncc2nn1)c1cc(Cl)nnn1 + Cl                                  -117                       -113
O=S(=O)(Nc1cc2cnncc2nn1)c1ccnnn1 + O[N+](=O)[O-] ⇌ O=[N+]([O-])c1c(NS(=O)(=O)c2ccnnn2)nnc2cnncc12 + O                -80                        -72
C=Cc1cc(C(=O)OC)cc(C2CC2)c1 + O[N+](=O)[O-] ⇌ C=Cc1cc(C(=O)OC)c([N+](=O)[O-])c(C2CC2)c1 + O                          -98                        -91
C=Cc1cc(C(=O)OC)cc(C2CC2)c1 + [H][H] ⇌ C=Cc1cc(C(=O)OC)cc(C(C)C)c1                                                   -153                       -120
C=Cc1cc(C(=O)OC)cc(C2CC2)c1 + Cl ⇌ COC(=O)c1cc(C(C)Cl)cc(C2CC2)c1                                                    -60                        -13
C=Cc1cc(C(=O)OC)cc(C2CC2)c1 + Br ⇌ COC(=O)c1cc(C(C)Br)cc(C2CC2)c1                                                    -68                        -21
C=Cc1cc(C(=O)OC)cc(C2CC2)c1 + ClCl ⇌ C=Cc1cc(C(=O)OC)cc(C2(Cl)CC2)c1 + Cl                                            -117                       -113
C=Cc1cc(C(=O)OC)cc(C2CC2)c1 + Br ⇌ COC(=O)c1cc(CCBr)cc(C2CC2)c1                                                      -63                        -15
C=Cc1cc(C(=O)OC)cc(C2CC2)c1 + ClCl ⇌ C=Cc1cc(C(=O)OCCl)cc(C2CC2)c1 + Cl                                              -113                       -110
C=Cc1cc(C(=O)OC)cc(C2CC2)c1 + ClCl ⇌ C=Cc1cc(C(=O)OC)cc(C2CC2)c1Cl + Cl                                              -117                       -114
CSC1CC([N+](=O)[O-])CO1 + ClCl ⇌ O=[N+]([O-])C1COC(SCCl)C1 + Cl                                                      -113                       -109
CSC1CC([N+](=O)[O-])CO1 + ClCl ⇌ CSC1(Cl)CC([N+](=O)[O-])CO1 + Cl                                                    -123                       -120
CSC1CC([N+](=O)[O-])CO1 + 3 [H][H] ⇌ CSC1CC(N)CO1 + 2 O                                                              -435                       -422
CSC1CC([N+](=O)[O-])CO1 + OO ⇌ CS(=O)C1CC([N+](=O)[O-])CO1 + O                                                       -213                       -206
CNc1cncc(F)c1 + O[N+](=O)[O-] ⇌ CNc1cc(F)cnc1[N+](=O)[O-] + O                                                        -130                       -124
CNc1cncc(F)c1 + ClCl ⇌ CNc1cnc(Cl)c(F)c1 + Cl                                                                        -119                       -117
CNc1cncc(F)c1 + O[N+](=O)[O-] ⇌ CNc1cnc([N+](=O)[O-])c(F)c1 + O                                                      -103                       -98
CNc1cncc(F)c1 + ClCl ⇌ Fc1cncc(NCCl)c1 + Cl                                                                          -131                       -129
CNc1cncc(F)c1 + ClCl ⇌ CNc1cc(F)cnc1Cl + Cl                                                                          -135                       -132
CN(Cc1ccncc1)N=O + ClCl ⇌ CN(N=O)C(Cl)c1ccncc1 + Cl                                                                  -119                       -115
CN(Cc1ccncc1)N=O + O[N+](=O)[O-] ⇌ CN(Cc1ccnc([N+](=O)[O-])c1)N=O + O                                                -118                       -110
CN(Cc1ccncc1)N=O + ClCl ⇌ CN(Cc1ccncc1Cl)N=O + Cl                                                                    -119                       -114
CN(Cc1ccncc1)N=O + C ⇌ CN(C)N=O + Cc1ccncc1                                                                          13                         0
CN(Cc1ccncc1)N=O + O[N+](=O)[O-] ⇌ CN(Cc1ccncc1[N+](=O)[O-])N=O + O                                                  -108                       -99
CN(Cc1ccncc1)N=O + ClCl ⇌ O=NN(CCl)Cc1ccncc1 + Cl                                                                    -118                       -113
CN(Cc1ccncc1)N=O + ClCl ⇌ CN(Cc1ccnc(Cl)c1)N=O + Cl                                                                  -128                       -125
CCC(=O)Nc1cccc(C=O)c1 + O ⇌ CCC(=O)O + Nc1cccc(C=O)c1                                                                5                          -1
CCC(=O)Nc1cccc(C=O)c1 + C ⇌ C=O + CCC(=O)Nc1cccc(C)c1                                                                54                         45
CCC(=O)Nc1cccc(C=O)c1 + O[N+](=O)[O-] ⇌ CCC(=O)Nc1ccc([N+](=O)[O-])c(C=O)c1 + O                                      -100                       -93
CCC(=O)Nc1cccc(C=O)c1 + OO ⇌ CCC(=O)Nc1cccc(C(=O)O)c1 + O                                                            -364                       -358
CCC(=O)Nc1cccc(C=O)c1 + ClCl ⇌ CCC(=O)Nc1ccc(Cl)c(C=O)c1 + Cl                                                        -114                       -111
CCC(=O)Nc1cccc(C=O)c1 + ClCl ⇌ O=Cc1cccc(NC(=O)CCCl)c1 + Cl                                                          -117                       -112
CCC(=O)Nc1cccc(C=O)c1 + CN ⇌ CCC(=O)Nc1cccc(C=NC)c1 + O                                                              -22                        -17
CCC(=O)Nc1cccc(C=O)c1 + CO ⇌ CCC(=O)Nc1cccc(C(O)OC)c1                                                                -32                        21
O=S(=O)(Nc1ccccc1F)C1CCCC2CCCCC2O1 + O[N+](=O)[O-] ⇌ O=[N+]([O-])c1ccc(NS(=O)(=O)C2CCCC3CCCCC3O2)c(F)c1 + O          -123                       -116
O=S(=O)(Nc1ccccc1F)C1CCCC2CCCCC2O1 + O[N+](=O)[O-] ⇌ O=[N+]([O-])c1cccc(NS(=O)(=O)C2CCCC3CCCCC3O2)c1F + O            -107                       -100
O=S(=O)(Nc1ccccc1F)C1CCCC2CCCCC2O1 + ClCl ⇌ O=S(=O)(Nc1ccccc1F)C1(Cl)CCCC2CCCCC2O1 + Cl                              -120                       -116
O=S(=O)(Nc1ccccc1F)C1CCCC2CCCCC2O1 + ClCl ⇌ O=S(=O)(Nc1ccc(Cl)cc1F)C1CCCC2CCCCC2O1 + Cl                              -102                       -99
O=S(=O)(Nc1ccccc1F)C1CCCC2CCCCC2O1 + ClCl ⇌ O=S(=O)(Nc1ccccc1F)C1CCCC2CCCCC2(Cl)O1 + Cl                              -138                       -132
O=S(=O)(Nc1ccccc1F)C1CCCC2CCCCC2O1 + ClCl ⇌ O=S(=O)(Nc1cccc(Cl)c1F)C1CCCC2CCCCC2O1 + Cl                              -110                       -106
C=CC(NC(=O)c1ccccc1)[N+](=O)[O-] + ClCl ⇌ C=CC(NC(=O)c1ccccc1Cl)[N+](=O)[O-] + Cl                                    -112                       -109
C=CC(NC(=O)c1ccccc1)[N+](=O)[O-] + O[N+](=O)[O-] ⇌ C=CC(NC(=O)c1ccc([N+](=O)[O-])cc1)[N+](=O)[O-] + O                -120                       -114
C=CC(NC(=O)c1ccccc1)[N+](=O)[O-] + O ⇌ C=CC(N)[N+](=O)[O-] + O=C(O)c1ccccc1                                          9                          1
C=CC(NC(=O)c1ccccc1)[N+](=O)[O-] + ClCl ⇌ C=CC(NC(=O)c1ccc(Cl)cc1)[N+](=O)[O-] + Cl                                  -121                       -119
C=CC(NC(=O)c1ccccc1)[N+](=O)[O-] + Cl ⇌ O=C(NC(CCCl)[N+](=O)[O-])c1ccccc1                                            -64                        -19
C=CC(NC(=O)c1ccccc1)[N+](=O)[O-] + Br ⇌ CC(Br)C(NC(=O)c1ccccc1)[N+](=O)[O-]                                          -85                        -38
C=CC(NC(=O)c1ccccc1)[N+](=O)[O-] + C ⇌ C=CC + O=C(NC[N+](=O)[O-])c1ccccc1                                            19                         9
C=CC(NC(=O)c1ccccc1)[N+](=O)[O-] + O ⇌ O=C(NC(CCO)[N+](=O)[O-])c1ccccc1                                              -56                        -7
CCC1CCC(OC)CC1 + ClCl ⇌ COC1CCC(CCCl)CC1 + Cl                                                                        -116                       -111
CCC1CCC(OC)CC1 + C ⇌ CC + COC1CCC(C)CC1                                                                              9                          6
CCC1CCC(OC)CC1 + ClCl ⇌ CCC1(Cl)CCC(OC)CC1 + Cl                                                                      -142                       -136
NCNC(=O)CN + O ⇌ NCC(=O)O + NCN                                                                                      33                         27
NCNC(=O)CN + ClCl ⇌ NCNC(=O)C(N)Cl + Cl                                                                              -131                       -129
NCNC(=O)CN + ClCl ⇌ NCC(=O)NC(N)Cl + Cl                                                                              -132                       -131
NCNC(=O)CN + C ⇌ CCN + NCNC=O                                                                                        44                         36
N#CCC#COc1ccccc1 + ClCl ⇌ N#CCC#COc1ccccc1Cl + Cl                                                                    -112                       -109
N#CCC#COc1ccccc1 + O[N+](=O)[O-] ⇌ N#CCC#COc1cccc([N+](=O)[O-])c1 + O                                                -121                       -114
N#CCC#COc1ccccc1 + [H][H] ⇌ N#CCC=COc1ccccc1                                                                         -223                       -184
N#CCC#COc1ccccc1 + ClCl ⇌ N#CC(Cl)C#COc1ccccc1 + Cl                                                                  -89                        -86
N#CCC#COc1ccccc1 + C ⇌ CC#COc1ccccc1 + CC#N                                                                          -11                        -19
N#CCC#COc1ccccc1 + O[N+](=O)[O-] ⇌ N#CCC#COc1ccc([N+](=O)[O-])cc1 + O                                                -123                       -117
N#CCC#COc1ccccc1 + C ⇌ C#N + CCC#COc1ccccc1                                                                          24                         22
N#CCC#COc1ccccc1 + ClCl ⇌ N#CCC#COc1ccc(Cl)cc1 + Cl                                                                  -119                       -116